**Heats of reaction (calculated, gas phase, 298.15 K, ±0.8 kcal/mol)**

| reaction | type | heat of reaction (kcal/mol) | Gibbs energy of reaction (kcal/mol) | log10 K |
| --- | --- | --- | --- | --- |
| C=CC1CCC(=O)C(F)C1 + methylamine, CN → C=CC1CCC(=NC)C(F)C1 + water, O | imine formation with methylamine | -2.7 | -1.7 | 1.2 |
| C=CC1CCC(=O)C(F)C1 + hydrogen, [H][H] → C=CC1CCC(O)C(F)C1 | hydrogenation of the C=O bond | -20.2 | -11.1 | 8.1 |
| C=CC1CCC(=O)C(F)C1 + hydroxylamine, NO → C=CC1CCC(=NO)C(F)C1 + water, O | oxime formation | -13.3 | -11.7 | 8.6 |
| C=CC1CCC(=O)C(F)C1 + water, O → CC(O)C1CCC(=O)C(F)C1 | addition of water to the C=C bond | -11.9 | -0.6 | 0.4 |
| C=CC1CCC(=O)C(F)C1 + methane, C → ethylene, C=C + CC1CCC(=O)C(F)C1 | exchange of groups with methane | 4.5 | 3.8 | -2.8 |
| C=CC1CCC(=O)C(F)C1 + hydrogen chloride, Cl → CC(Cl)C1CCC(=O)C(F)C1 | addition of hydrogen chloride to the C=C bond | -17.2 | -6.2 | 4.5 |
| C=CC1CCC(=O)C(F)C1 + hydrogen bromide, Br → O=C1CCC(CCBr)CC1F | addition of hydrogen bromide to the C=C bond | -16.8 | -5.7 | 4.2 |
| C=CC1CCC(=O)C(F)C1 + water, O → C=CC1CCC(O)(O)C(F)C1 | hydration of the carbonyl group | -10.3 | 1.7 | -1.2 |
| CC(=O)Oc1cccc(OCCO)c1 → CC(=O)Oc1cccc(OCC=O)c1 + hydrogen, [H][H] | loss of hydrogen from the alcohol | 20.9 | 11.6 | -8.5 |
| CC(=O)Oc1cccc(OCCO)c1 + methane, C → ethane, CC + O=COc1cccc(OCCO)c1 | exchange of groups with methane | 10.5 | 10.2 | -7.5 |
| CC(=O)Oc1cccc(OCCO)c1 + chlorine, ClCl → CC(=O)Oc1cc(OCCO)ccc1Cl + hydrogen chloride, Cl | chlorination of the aromatic ring | -27.8 | -27.1 | 19.9 |
| CC(=O)Oc1cccc(OCCO)c1 + nitric acid, O[N+](=O)[O-] → CC(=O)Oc1cc(OCCO)ccc1[N+](=O)[O-] + water, O | nitration of the aromatic ring with nitric acid | -27.3 | -25.1 | 18.4 |
| CC(=O)Oc1cccc(OCCO)c1 + nitric acid, O[N+](=O)[O-] → CC(=O)Oc1ccc([N+](=O)[O-])c(OCCO)c1 + water, O | nitration of the aromatic ring with nitric acid | -25.6 | -23.9 | 17.6 |
| CC(=O)Oc1cccc(OCCO)c1 → C=COc1cccc(OC(C)=O)c1 + water, O | loss of water | 8.3 | -3.1 | 2.3 |
| CC(=O)Oc1cccc(OCCO)c1 + water, O → acetic acid, CC(=O)O + OCCOc1cccc(O)c1 | hydrolysis of the C(=O)-O bond | -2.4 | -3.7 | 2.7 |
| CC(=O)Oc1cccc(OCCO)c1 + chlorine, ClCl → CC(=O)Oc1cccc(OC(Cl)CO)c1 + hydrogen chloride, Cl | chlorination of a saturated carbon | -31.9 | -30.9 | 22.7 |
| COC(=O)C1CC(C(C)C)C(=O)O1 + methane, C → CC1CC(C(C)C)C(=O)O1 + methyl formate, COC=O | exchange of groups with methane | 4.2 | 2.1 | -1.5 |
| COC(=O)C1CC(C(C)C)C(=O)O1 + chlorine, ClCl → COC(=O)C1CC(Cl)(C(C)C)C(=O)O1 + hydrogen chloride, Cl | chlorination of a saturated carbon | -27.4 | -26.4 | 19.4 |
| COC(=O)C1CC(C(C)C)C(=O)O1 + water, O → CC(C)C1CC(C(=O)O)OC1=O + methanol, CO | hydrolysis of the C(=O)-O bond | 5.4 | 4.1 | -3.0 |
| COC(=O)C1CC(C(C)C)C(=O)O1 + chlorine, ClCl → COC(=O)C1CC(C(C)CCl)C(=O)O1 + hydrogen chloride, Cl | chlorination of a saturated carbon | -28.6 | -27.7 | 20.3 |
| O=[N+]([O-])c1ccc2c([N+](=O)[O-])c[nH]c2c1 + 3 hydrogen, [H][H] → Nc1ccc2c([N+](=O)[O-])c[nH]c2c1 + 2 water, O | reduction of the nitro group with hydrogen | -109.3 | -106.2 | 77.9 |
| O=[N+]([O-])c1ccc2c([N+](=O)[O-])c[nH]c2c1 + nitric acid, O[N+](=O)[O-] → O=[N+]([O-])c1ccc2c([N+](=O)[O-])c([N+](=O)[O-])[nH]c2c1 + water, O | nitration of the aromatic ring with nitric acid | -16.2 | -14.8 | 10.9 |
| O=[N+]([O-])c1ccc2c([N+](=O)[O-])c[nH]c2c1 + 3 hydrogen, [H][H] → Nc1c[nH]c2cc([N+](=O)[O-])ccc12 + 2 water, O | reduction of the nitro group with hydrogen | -106.4 | -103.9 | 76.1 |
| O=[N+]([O-])c1ccc2c([N+](=O)[O-])c[nH]c2c1 + chlorine, ClCl → O=[N+]([O-])c1ccc2c([N+](=O)[O-])c[nH]c2c1Cl + hydrogen chloride, Cl | chlorination of the aromatic ring | -22.7 | -22.2 | 16.3 |
| O=[N+]([O-])c1ccc2c([N+](=O)[O-])c[nH]c2c1 + chlorine, ClCl → O=[N+]([O-])c1cc2[nH]cc([N+](=O)[O-])c2cc1Cl + hydrogen chloride, Cl | chlorination of the aromatic ring | -20.9 | -20.4 | 15.0 |
| O=[N+]([O-])c1ccc2c([N+](=O)[O-])c[nH]c2c1 + nitric acid, O[N+](=O)[O-] → O=[N+]([O-])c1cc([N+](=O)[O-])c2c([N+](=O)[O-])c[nH]c2c1 + water, O | nitration of the aromatic ring with nitric acid | -19.5 | -17.9 | 13.1 |
| CSCC(C)CC(C)(C)C + chlorine, ClCl → CSCC(C)(Cl)CC(C)(C)C + hydrogen chloride, Cl | chlorination of a saturated carbon | -29.5 | -28.2 | 20.7 |
| CSCC(C)CC(C)(C)C + chlorine, ClCl → CC(CSCCl)CC(C)(C)C + hydrogen chloride, Cl | chlorination of a saturated carbon | -27.8 | -26.9 | 19.7 |
| CSCC(C)CC(C)(C)C + methane, C → ethane, CC + CSCC(C)CC(C)C | exchange of groups with methane | 3.7 | 1.9 | -1.4 |
| CSCC(C)CC(C)(C)C + hydrogen peroxide, OO → CC(CS(C)=O)CC(C)(C)C + water, O | oxidation of the sulfur atom with hydrogen peroxide | -51.8 | -50.1 | 36.7 |
| CSCC(C)CC(C)(C)C + methane, C → neopentane, CC(C)(C)C + CSCC(C)C | exchange of groups with methane | 0.1 | -1.2 | 0.9 |
| CC(C)c1cccc(NC(=O)CN)c1 + water, O → CC(C)c1cccc(N)c1 + glycine, NCC(=O)O | hydrolysis of the C(=O)-N bond | 4.6 | 2.3 | -1.7 |
| CC(C)c1cccc(NC(=O)CN)c1 + chlorine, ClCl → CC(C)(Cl)c1cccc(NC(=O)CN)c1 + hydrogen chloride, Cl | chlorination of a saturated carbon | -31.2 | -29.8 | 21.9 |
| CC(C)c1cccc(NC(=O)CN)c1 + chlorine, ClCl → CC(CCl)c1cccc(NC(=O)CN)c1 + hydrogen chloride, Cl | chlorination of a saturated carbon | -28.9 | -28.1 | 20.6 |
| CC(C)c1cccc(NC(=O)CN)c1 + chlorine, ClCl → CC(C)c1cc(Cl)cc(NC(=O)CN)c1 + hydrogen chloride, Cl | chlorination of the aromatic ring | -29.8 | -29.2 | 21.4 |
| CC(C)c1cccc(NC(=O)CN)c1 + nitric acid, O[N+](=O)[O-] → CC(C)c1cc(NC(=O)CN)cc([N+](=O)[O-])c1 + water, O | nitration of the aromatic ring with nitric acid | -31.4 | -29.9 | 21.9 |
| CC(C)c1cccc(NC(=O)CN)c1 + chlorine, ClCl → CC(C)c1cccc(NC(=O)CN)c1Cl + hydrogen chloride, Cl | chlorination of the aromatic ring | -29.3 | -28.2 | 20.7 |
| CC(C)c1cccc(NC(=O)CN)c1 + nitric acid, O[N+](=O)[O-] → CC(C)c1ccc([N+](=O)[O-])c(NC(=O)CN)c1 + water, O | nitration of the aromatic ring with nitric acid | -30.2 | -28.4 | 20.9 |
| CC(C)c1cccc(NC(=O)CN)c1 + methane, C → propane, CCC + Cc1cccc(NC(=O)CN)c1 | exchange of groups with methane | 4.1 | 1.5 | -1.1 |
| C#CCCC(=C)O + water, O → C#CCCC(O)CO | addition of water to the C=C bond | -5.2 | 6.7 | -4.9 |
| C#CCCC(=C)O + hydrogen chloride, Cl → C#CCCC(C)(O)Cl | addition of hydrogen chloride to the C=C bond | -17.7 | -6.0 | 4.4 |
| C#CCCC(=C)O + methane, C → acetylene, C#C + C=C(O)CCC | exchange of groups with methane | 7.0 | 7.1 | -5.2 |
| C#CCCC(=C)O + water, O → C#CCCC(C)(O)O | addition of water to the C=C bond | -18.0 | -5.9 | 4.3 |
| C#CCCC(=C)O + chlorine, ClCl → C#CC(Cl)CC(=C)O + hydrogen chloride, Cl | chlorination of a saturated carbon | -26.7 | -26.0 | 19.0 |
| C#CCCC(=C)O + hydrogen, [H][H] → C#CCCC(C)O | hydrogenation of the C=C bond | -25.9 | -17.2 | 12.6 |
| C#CCCC(=C)O + chlorine, ClCl → C#CCC(Cl)C(=C)O + hydrogen chloride, Cl | chlorination of a saturated carbon | -28.0 | -27.1 | 19.9 |
| C#CCCC(=C)O + hydrogen, [H][H] → C=CCCC(=C)O | hydrogenation of the C#C bond to C=C | -39.9 | -31.1 | 22.8 |
| CC(C)(C)C1CCCOC1NO + methane, C → ethane, CC + CC(C)C1CCCOC1NO | exchange of groups with methane | 3.7 | 1.9 | -1.4 |
| CC(C)(C)C1CCCOC1NO + chlorine, ClCl → CC(C)(C)C1(Cl)CCCOC1NO + hydrogen chloride, Cl | chlorination of a saturated carbon | -30.9 | -29.7 | 21.8 |
| CC(C)(C)C1CCCOC1NO + chlorine, ClCl → CC(C)(CCl)C1CCCOC1NO + hydrogen chloride, Cl | chlorination of a saturated carbon | -27.1 | -26.5 | 19.4 |
| C=CNC(C=C)CCl + hydrogen, [H][H] → C=CC(CCl)NCC | hydrogenation of the C=C bond | -25.9 | -18.0 | 13.2 |
| C=CNC(C=C)CCl + methane, C → C=CNC(C)C=C + chloromethane, CCl | exchange of groups with methane | 4.8 | 3.2 | -2.3 |
| C=CNC(C=C)CCl + chlorine, ClCl → C=CNC(Cl)(C=C)CCl + hydrogen chloride, Cl | chlorination of a saturated carbon | -31.7 | -31.2 | 22.8 |
| C=CNC(C=C)CCl + 1,3-butadiene, C=CC=C → C=CNC(CCl)C1CC=CCC1 | Diels-Alder reaction with 1,3-butadiene | -40.4 | -25.5 | 18.7 |
| C=CNC(C=C)CCl + methane, C → C=CCNC=C + chloroethane, CCCl | exchange of groups with methane | 4.8 | 2.1 | -1.5 |
| C=CNC(C=C)CCl + hydrogen chloride, Cl → C=CC(CCl)NC(C)Cl | addition of hydrogen chloride to the C=C bond | -18.6 | -8.2 | 6.0 |
| C=CNC(C=C)CCl + bromine, BrBr → C=CC(CCl)NC(Br)CBr | addition of bromine to the C=C bond | -26.9 | -15.8 | 11.6 |
| C=CNC(C=C)CCl + bromine, BrBr → C=CNC(CCl)C(Br)CBr | addition of bromine to the C=C bond | -28.2 | -17.3 | 12.7 |
| CSC1CCC(=O)C(C(F)(F)F)C1 + methylamine, CN → CN=C1CCC(SC)CC1C(F)(F)F + water, O | imine formation with methylamine | -0.8 | 0.1 | -0.1 |
| CSC1CCC(=O)C(C(F)(F)F)C1 + water, O → CSC1CCC(O)(O)C(C(F)(F)F)C1 | hydration of the carbonyl group | -7.7 | 4.1 | -3.0 |
| CSC1CCC(=O)C(C(F)(F)F)C1 + methane, C → CSC1CCC(=O)C(C)C1 + fluoroform, FC(F)F | exchange of groups with methane | 5.3 | 3.2 | -2.3 |
| CSC1CCC(=O)C(C(F)(F)F)C1 + hydrogen, [H][H] → CSC1CCC(O)C(C(F)(F)F)C1 | hydrogenation of the C=O bond | -17.9 | -9.0 | 6.6 |
| CSC1CCC(=O)C(C(F)(F)F)C1 + chlorine, ClCl → CSC1CCC(=O)C(Cl)(C(F)(F)F)C1 + hydrogen chloride, Cl | chlorination of a saturated carbon | -24.7 | -24.0 | 17.6 |
| CSC1CCC(=O)C(C(F)(F)F)C1 + hydroxylamine, NO → CSC1CCC(=NO)C(C(F)(F)F)C1 + water, O | oxime formation | -11.7 | -10.3 | 7.5 |
| CSC1CCC(=O)C(C(F)(F)F)C1 + hydrogen peroxide, OO → CS(=O)C1CCC(=O)C(C(F)(F)F)C1 + water, O | oxidation of the sulfur atom with hydrogen peroxide | -51.0 | -49.2 | 36.1 |
| CSC1CCC(=O)C(C(F)(F)F)C1 + methanol, CO → COC1(O)CCC(SC)CC1C(F)(F)F | addition of methanol to the carbonyl group | -10.8 | 2.9 | -2.1 |
| COC1CCCC1F + chlorine, ClCl → COC1(Cl)CCCC1F + hydrogen chloride, Cl | chlorination of a saturated carbon | -34.6 | -33.1 | 24.3 |
| COC1CCCC1F + chlorine, ClCl → COC1CC(Cl)CC1F + hydrogen chloride, Cl | chlorination of a saturated carbon | -30.4 | -29.4 | 21.5 |